# Calculated conformers (gas phase, atoms numbered as in the SMILES, hydrogens last, ±0.1 kcal/mol)

## NC[P@H]F

conformer	shape	ΔE (kcal/mol)
1	H5-N1-C2-P3 60°; N1-C2-P3-F4 47°	0.00
2	H5-N1-C2-P3 -56°; N1-C2-P3-F4 53°	0.26
3	H5-N1-C2-P3 59°; N1-C2-P3-F4 167°	0.91
4	H5-N1-C2-P3 -174°; N1-C2-P3-F4 -76°	1.10
5	H5-N1-C2-P3 -64°; N1-C2-P3-F4 -83°	1.42

## O=[N+]([O-])C1CCOCC1

conformer	shape	ΔE (kcal/mol)
1	O1-N2-C4-C5 -118°; N2 on C4 axial	0.00
2	O1-N2-C4-C5 -60°	3.98
3	O1-N2-C4-C5 -143°	4.01

## C=CC/C=C\C(=O)OCCF

conformer	shape	ΔE (kcal/mol)
1	C1-C2-C3-C4 -115°; C2-C3-C4-C5 -92°; C4-C5-C6-O7 11°; C5-C6-O8-C9 180°; C6-O8-C9-C10 -81°	0.00
2	C1-C2-C3-C4 113°; C2-C3-C4-C5 99°; C4-C5-C6-O7 -10°; C5-C6-O8-C9 -179°; C6-O8-C9-C10 -180°	0.28
3	C1-C2-C3-C4 14°; C2-C3-C4-C5 -117°; C4-C5-C6-O7 -3°; C5-C6-O8-C9 -179°; C6-O8-C9-C10 81°	0.33
4	C1-C2-C3-C4 13°; C2-C3-C4-C5 -114°; C4-C5-C6-O7 -1°; C5-C6-O8-C9 -179°; C6-O8-C9-C10 81°	0.33
5	C1-C2-C3-C4 -13°; C2-C3-C4-C5 113°; C4-C5-C6-O7 1°; C5-C6-O8-C9 180°; C6-O8-C9-C10 81°	0.37

## N[C@]1(/N=C/c2ccccc2)CO[C@H]1Nc1cnc2ccncc2c1

conformer	shape	ΔE (kcal/mol)
1	H25-N1-C2-N3 -68°; N1-C2-N3-C4 -16°; N3-C4-C5-C6 -177°; O12-C13-N14-C15 -70°; C13-N14-C15-C16 -178°	0.00
2	H25-N1-C2-N3 71°; N1-C2-N3-C4 8°; N3-C4-C5-C6 -175°; O12-C13-N14-C15 -73°; C13-N14-C15-C16 -180°	1.12
3	H25-N1-C2-N3 173°; N1-C2-N3-C4 -15°; N3-C4-C5-C6 -177°; O12-C13-N14-C15 -72°; C13-N14-C15-C16 -3°	1.27
4	H25-N1-C2-N3 -56°; N1-C2-N3-C4 -88°; N3-C4-C5-C6 178°; O12-C13-N14-C15 -69°; C13-N14-C15-C16 180°	2.13
5	H25-N1-C2-N3 68°; N1-C2-N3-C4 -137°; N3-C4-C5-C6 -179°; O12-C13-N14-C15 -72°; C13-N14-C15-C16 -179°	2.57

## N[C@]1(/N=C/c2ccccc2)CO[C@@H]1Nc1cnc2ccncc2c1

conformer	shape	ΔE (kcal/mol)
1	H25-N1-C2-N3 -34°; N1-C2-N3-C4 -173°; N3-C4-C5-C6 179°; O12-C13-N14-C15 69°; C13-N14-C15-C16 179°	0.00
2	H25-N1-C2-N3 -38°; N1-C2-N3-C4 -107°; N3-C4-C5-C6 1°; O12-C13-N14-C15 73°; C13-N14-C15-C16 -180°	0.01
3	H25-N1-C2-N3 78°; N1-C2-N3-C4 -107°; N3-C4-C5-C6 1°; O12-C13-N14-C15 76°; C13-N14-C15-C16 180°	0.03
4	H25-N1-C2-N3 -70°; N1-C2-N3-C4 -14°; N3-C4-C5-C6 -1°; O12-C13-N14-C15 167°; C13-N14-C15-C16 -163°	0.83
5	H25-N1-C2-N3 -160°; N1-C2-N3-C4 -80°; N3-C4-C5-C6 3°; O12-C13-N14-C15 167°; C13-N14-C15-C16 -161°	1.79

## N[C@]1(/N=C\c2ccccc2)CO[C@H]1Nc1cnc2ccncc2c1

conformer	shape	ΔE (kcal/mol)
1	H25-N1-C2-N3 -50°; N1-C2-N3-C4 -90°; N3-C4-C5-C6 -142°; O12-C13-N14-C15 -82°; C13-N14-C15-C16 -158°	0.00
2	H25-N1-C2-N3 -42°; N1-C2-N3-C4 -82°; N3-C4-C5-C6 -152°; O12-C13-N14-C15 -70°; C13-N14-C15-C16 -1°	0.72
3	H25-N1-C2-N3 -50°; N1-C2-N3-C4 -89°; N3-C4-C5-C6 38°; O12-C13-N14-C15 -87°; C13-N14-C15-C16 27°; hydrogen bond N14-H···N3 2.15 Å	1.20